# Electron affinities of radicals, computed (gas phase, 298.15 K, machine-learned potential, ±0.6 kcal/mol)

| radical | anion | electron affinity (kcal/mol) |
| --- | --- | --- |
| c1ccc(CC2CC[N]CC2)cc1 | c1ccc(CC2CC[N-]CC2)cc1 | 20.4 |